# Bond dissociation enthalpies of C=Cc1nnncc1C, computed (gas phase, 298.15 K, from a machine-learned potential, ±2 kJ/mol)

{"bond": "C-H", "radicals_formed": "[CH2]c1cnnnc1C=C + [H] (hydrogen atom)", "bond_dissociation_enthalpy_kj_per_mol": 379}
{"bond": "C-C", "radicals_formed": "C=Cc1[c]cnnn1 + [CH3] (methyl radical)", "bond_dissociation_enthalpy_kj_per_mol": 428}
{"bond": "C-H", "radicals_formed": "C=[C]c1nnncc1C + [H] (hydrogen atom)", "bond_dissociation_enthalpy_kj_per_mol": 440}
{"bond": "C-H", "radicals_formed": "C=Cc1nnn[c]c1C + [H] (hydrogen atom)", "bond_dissociation_enthalpy_kj_per_mol": 448}
{"bond": "C-H", "radicals_formed": "[CH]=Cc1nnncc1C + [H] (hydrogen atom)", "bond_dissociation_enthalpy_kj_per_mol": 463}
{"bond": "C-C", "radicals_formed": "[CH]=C (vinyl radical) + Cc1[c]nnnc1", "bond_dissociation_enthalpy_kj_per_mol": 467}